## Electron affinities of radicals (calculated, isolated molecules, 298.15 K, from a machine-learned potential, ±3 kJ/mol)

radical,anion,electron affinity (kJ/mol)
[CH2]S(=O)(=O)c1ccc2ccc(F)nc2c1,[CH2-]S(=O)(=O)c1ccc2ccc(F)nc2c1,254.8
[CH2]S(=O)(=O)c1ccc2ccc(S(C)(=O)=O)nc2c1,[CH2-]S(=O)(=O)c1ccc2ccc(S(C)(=O)=O)nc2c1,274.6
[CH2]S(=O)(=O)c1ccc2ccc(S(C)(=O)=O)cc2n1,[CH2-]S(=O)(=O)c1ccc2ccc(S(C)(=O)=O)cc2n1,266.8
[CH2]S(=O)(=O)c1ccc2ccc(S)cc2n1,[CH2-]S(=O)(=O)c1ccc2ccc(S)cc2n1,245.6
CS(=O)(=O)c1ccc2ccc([S])cc2n1,CS(=O)(=O)c1ccc2ccc([S-])cc2n1,296.1
[CH2]S(=O)(=O)c1ccc2ccc(S)nc2c1,[CH2-]S(=O)(=O)c1ccc2ccc(S)nc2c1,249.9
CS(=O)(=O)c1ccc2ccc([S])nc2c1,CS(=O)(=O)c1ccc2ccc([S-])nc2c1,311.7
[CH2]S(=O)(=O)c1ccc2ccc([N+](=O)[O-])cc2n1,[CH2-]S(=O)(=O)c1ccc2ccc([N+](=O)[O-])cc2n1,273.9
[CH2]S(=O)(=O)c1ccc2ccccc2n1,[CH2-]S(=O)(=O)c1ccc2ccccc2n1,238.6
CSc1ccc2ccc(C([O])=O)cc2n1,CSc1ccc2ccc(C(=O)[O-])cc2n1,363.6
CSc1ccc2ccc(C([O])=O)nc2c1,CSc1ccc2ccc(C(=O)[O-])nc2c1,353.0
[CH2]C(=O)c1ccc2ccc(SC)nc2c1,[CH2-]C(=O)c1ccc2ccc(SC)nc2c1,216.2